Conformers (computed, isolated molecules, atoms numbered as in the SMILES, hydrogens last, ±0.1 kcal/mol):

C[C@H]1C[C@H](O)[C@@H](C(N)=O)C[C@@](F)(OC(F)(F)F)O1:

conformer	shape	ΔE (kcal/mol)
1	C3-C4-O5-H26 62°; C4-C6-C7-N8 -59°; C6-C7-N8-H28 10°; C10-C11-O13-C14 167°; C11-O13-C14-F15 42°; hydrogen bond N8-H···O5 2.11 Å	0.00
2	C3-C4-O5-H26 -61°; C4-C6-C7-N8 -49°; C6-C7-N8-H28 9°; C10-C11-O13-C14 167°; C11-O13-C14-F15 -81°; hydrogen bond N8-H···O5 2.05 Å	0.96
3	C3-C4-O5-H26 176°; C4-C6-C7-N8 -83°; C6-C7-N8-H28 -27°; C10-C11-O13-C14 167°; C11-O13-C14-F15 161°	0.99
4	C3-C4-O5-H26 63°; C4-C6-C7-N8 -59°; C6-C7-N8-H28 10°; C10-C11-O13-C14 93°; C11-O13-C14-F15 -163°; hydrogen bond N8-H···O5 2.11 Å	1.38
5	C3-C4-O5-H26 170°; C4-C6-C7-N8 -179°; C6-C7-N8-H28 11°; C10-C11-O13-C14 50°; C11-O13-C14-F15 162°; hydrogen bond O5-H···O9 2.15 Å	1.63

C[C@H]1C[C@@H](O)[C@H](C(N)=O)C[C@](F)(OC(F)(F)F)O1:

conformer	shape	ΔE (kcal/mol)
1	C3-C4-O5-H26 -171°; C4-C6-C7-N8 163°; C6-C7-N8-H28 -4°; C10-C11-O13-C14 45°; C11-O13-C14-F15 -77°; hydrogen bond O5-H···O9 2.07 Å	0.00
2	C3-C4-O5-H26 -170°; C4-C6-C7-N8 164°; C6-C7-N8-H28 -178°; C10-C11-O13-C14 -55°; C11-O13-C14-F15 -163°; hydrogen bond O5-H···O9 2.10 Å	1.74
3	C3-C4-O5-H26 -62°; C4-C6-C7-N8 105°; C6-C7-N8-H28 -23°; C10-C11-O13-C14 161°; C11-O13-C14-F15 -77°	2.07
4	C3-C4-O5-H26 -173°; C4-C6-C7-N8 159°; C6-C7-N8-H28 -179°; C10-C11-O13-C14 160°; C11-O13-C14-F15 161°; hydrogen bond O5-H···O9 2.09 Å	3.09
5	C3-C4-O5-H26 52°; C4-C6-C7-N8 17°; C6-C7-N8-H28 12°; C10-C11-O13-C14 46°; C11-O13-C14-F15 43°; hydrogen bond N8-H···O5 1.90 Å	3.65

C[S@](=O)/C=C(/O)CBr:

conformer	shape	ΔE (kcal/mol)
1	C1-S2-C4-C5 120°; C4-C5-O6-H13 158°; C4-C5-C7-Br8 -126°	0.00
2	C1-S2-C4-C5 117°; C4-C5-O6-H13 -159°; C4-C5-C7-Br8 130°	0.04
3	C1-S2-C4-C5 -115°; C4-C5-O6-H13 -1°; C4-C5-C7-Br8 94°	0.46
4	C1-S2-C4-C5 90°; C4-C5-O6-H13 3°; C4-C5-C7-Br8 -99°	0.92

C[S@](=O)/C=C(\O)CBr:

conformer	shape	ΔE (kcal/mol)
1	C1-S2-C4-C5 97°; C4-C5-O6-H13 7°; C4-C5-C7-Br8 107°; hydrogen bond O6-H···O3 1.69 Å	0.00
2	C1-S2-C4-C5 99°; C4-C5-O6-H13 10°; C4-C5-C7-Br8 -107°; hydrogen bond O6-H···O3 1.69 Å	0.27
3	C1-S2-C4-C5 -79°; C4-C5-O6-H13 -156°; C4-C5-C7-Br8 130°	7.61
4	C1-S2-C4-C5 -75°; C4-C5-O6-H13 162°; C4-C5-C7-Br8 -128°	7.88

N[C@](O)(CC1CCC1)C1CC1:

conformer	shape	ΔE (kcal/mol)
1	H12-N1-C2-O3 -62°; N1-C2-O3-H14 -164°; N1-C2-C4-C5 -179°; C2-C4-C5-C6 -177°; N1-C2-C9-C10 -77°	0.00
2	H12-N1-C2-O3 -77°; N1-C2-O3-H14 -36°; N1-C2-C4-C5 -66°; C2-C4-C5-C6 180°; N1-C2-C9-C10 -80°	0.61
3	H12-N1-C2-O3 56°; N1-C2-O3-H14 -167°; N1-C2-C4-C5 58°; C2-C4-C5-C6 176°; N1-C2-C9-C10 -82°	0.65
4	H12-N1-C2-O3 -69°; N1-C2-O3-H14 48°; N1-C2-C4-C5 -180°; C2-C4-C5-C6 -176°; N1-C2-C9-C10 -82°	0.75
5	H12-N1-C2-O3 167°; N1-C2-O3-H14 -38°; N1-C2-C4-C5 -67°; C2-C4-C5-C6 179°; N1-C2-C9-C10 -81°	0.82

CC(C)C/N=C/CF:

conformer	shape	ΔE (kcal/mol)
1	C1-C2-C4-N5 63°; C2-C4-N5-C6 -124°; N5-C6-C7-F8 -138°	0.00
2	C1-C2-C4-N5 -177°; C2-C4-N5-C6 119°; N5-C6-C7-F8 -139°	0.40
3	C1-C2-C4-N5 62°; C2-C4-N5-C6 -123°; N5-C6-C7-F8 -137°	0.49
4	C1-C2-C4-N5 -62°; C2-C4-N5-C6 121°; N5-C6-C7-F8 -139°	0.55